# Calculated isomers (isolated molecules, 298.15 K)

## C6H8N4O4S (±0.7 kcal/mol)

isomer: enthalpy above the lowest of these (kcal/mol)
- O=C(O)n1c(CCO)nnc1/C(S)=N/O: 0.0
- CCN(CC(=O)O)c1snnc1[N+](=O)[O-]: 54.8

## C13H13N3O (±0.3 kcal/mol)

- C=C[C@@H](N/C=C/c1ccc(C#N)cc1)C(N)=O: 0.0
- C=C[C@@H](N/C=C\c1ccc(C#N)cc1)C(N)=O: 1.0

## C18H18N4OS (±1 kcal/mol)

- C[C@@H]1CS[C@@H](O[C@H](/N=N/c2ccccc2)c2cccc(C#N)c2)N1: 0.0
- C(#Cc1nnn(C#C[C@@H]2CCCCCCS2)n1)Oc1ccccc1: 102.5

## C13H13N3O2S (±0.3 kcal/mol)

- C[C@@H]1SCOC[C@H]1C(=O)c1ccc2ncnnc2c1: 0.0
- C[C@@H]1SCOC[C@@H]1C(=O)c1ccc2ncnnc2c1: 1.3

## C10H9N3O2 (±0.7 kcal/mol)

- O=C(O)c1cnccc1Cc1ncc[nH]1: 0.0
- Nc1nc(=O)[nH]cc1Oc1ccccc1: 9.8
- CC(=O)/C(=C/c1ccoc1)n1cnnc1: 58.0
- Nc1ccc(-c2ccc([N+](=O)[O-])[nH]2)cc1: 71.5

## C7H13N (±0.18 kcal/mol)

- C=C(C)/C=C/N(C)C: 0.0
- C=C(C)/C=C\N(C)C: 6.9

## C11H13F3N4O (±0.3 kcal/mol)

- FC(F)(F)O[C@@]12CCN[C@]1(Cc1ncncn1)CC2: 0.0
- FC(F)(F)O[C@@]12CCN[C@@]1(Cc1ncncn1)CC2: 30.6

## C12H9FO2S (±0.7 kcal/mol)

- C#Cc1c(S)ccc(C(=O)OC)c1C(=C)F: 0.0
- O=C[C@@H]1C[C@@H](C#Cc2cccc(F)c2)OS1: 15.8